## Bonds broken and formed (calculated, isolated molecules, 298.15 K, bond dissociation enthalpies in kJ/mol, machine-learned potential, ±2 kJ/mol)

CS(=O)(=O)CCCCCC(N)=O + ClCl → CS(=O)(=O)CCCCCl + NC(=O)CCl
Broken: C-C in CS(=O)(=O)CCCCCC(N)=O 372.1, Cl-Cl in ClCl 242.0
Formed: C-Cl in CS(=O)(=O)CCCCCl 359.9, C-Cl in NC(=O)CCl 335.7
ΔH = 614.1 - 695.6 = -81.5 kJ/mol

CN=C(C)Cl + Br → CBr + CN=CCl
Broken: C-C in CN=C(C)Cl 394.7, Br-H in Br 364.7
Formed: C-Br in CBr 293.5, C-H in CN=CCl 417.2
ΔH = 759.4 - 710.7 = 48.7 kJ/mol